**Conformers (computed, isolated molecules, atoms numbered as in the SMILES, hydrogens last, from a machine-learned potential, ±0.004 eV)**

COC(=O)/C=C\C=N/F

{"conformer": "1", "shape": "C1-O2-C3-O4 0°; O2-C3-C5-C6 -179°; C5-C6-C7-N8 -180°", "energy_above_the_lowest_ev": 0.000}
{"conformer": "2", "shape": "C1-O2-C3-O4 0°; O2-C3-C5-C6 2°; C5-C6-C7-N8 180°", "energy_above_the_lowest_ev": 0.077}
{"conformer": "3", "shape": "C1-O2-C3-O4 -7°; O2-C3-C5-C6 -36°; C5-C6-C7-N8 -50°", "energy_above_the_lowest_ev": 0.260}

15
COC(=O)/C=C\C=N/F conformer 1, 0.000 eV
C -0.48 -2.43 1.77
O -0.83 -1.72 0.57
C -0.15 -0.58 0.39
O 0.68 -0.17 1.16
C -0.58 0.07 -0.87
C -0.10 1.22 -1.36
C 0.94 2.02 -0.73
N 1.42 3.12 -1.17
F 0.80 3.47 -2.39
H -0.67 -1.81 2.64
H 0.57 -2.71 1.75
H -1.12 -3.31 1.77
H -1.35 -0.46 -1.42
H -0.49 1.59 -2.30
H 1.38 1.71 0.21

15
COC(=O)/C=C\C=N/F conformer 2, 0.077 eV
C 2.14 0.93 -1.12
O 0.94 0.40 -0.54
C 0.61 0.95 0.64
O 1.26 1.82 1.17
C -0.62 0.42 1.26
C -1.45 -0.55 0.83
C -1.31 -1.34 -0.38
N -2.10 -2.27 -0.78
F -3.15 -2.44 0.14
H 2.99 0.76 -0.46
H 2.27 0.39 -2.05
H 2.04 1.99 -1.30
H -0.85 0.92 2.19
H -2.30 -0.79 1.45
H -0.49 -1.18 -1.06

15
COC(=O)/C=C\C=N/F conformer 3, 0.260 eV
C 0.80 0.87 -2.02
O 0.09 0.06 -1.07
C 0.88 -0.69 -0.30
O 2.07 -0.80 -0.44
C 0.12 -1.42 0.75
C -0.93 -0.96 1.43
C -1.59 0.35 1.29
N -1.09 1.52 1.29
F 0.31 1.46 1.38
H 1.46 1.56 -1.49
H 1.38 0.25 -2.69
H 0.03 1.42 -2.56
H 0.53 -2.39 1.00
H -1.39 -1.61 2.17
H -2.67 0.38 1.25

COC(=O)/C=C/C=N/[S@](C)=O

{"conformer": "1", "shape": "C1-O2-C3-O4 0°; O2-C3-C5-C6 -180°; C5-C6-C7-N8 179°; C7-N8-S9-C10 122°", "energy_above_the_lowest_ev": 0.000}
{"conformer": "2", "shape": "C1-O2-C3-O4 0°; O2-C3-C5-C6 -1°; C5-C6-C7-N8 178°; C7-N8-S9-C10 121°", "energy_above_the_lowest_ev": 0.023}

COC(=O)/C=C/C=N/[Si](C)(C)C

{"conformer": "1", "shape": "C1-O2-C3-O4 0°; O2-C3-C5-C6 0°; C5-C6-C7-N8 180°; C7-N8-Si9-C10 0°", "energy_above_the_lowest_ev": 0.000}
{"conformer": "2", "shape": "C1-O2-C3-O4 0°; O2-C3-C5-C6 180°; C5-C6-C7-N8 180°; C7-N8-Si9-C10 -60°", "energy_above_the_lowest_ev": 0.049}
{"conformer": "3", "shape": "C1-O2-C3-O4 0°; O2-C3-C5-C6 0°; C5-C6-C7-N8 180°; C7-N8-Si9-C10 -179°", "energy_above_the_lowest_ev": 0.061}
{"conformer": "4", "shape": "C1-O2-C3-O4 0°; O2-C3-C5-C6 180°; C5-C6-C7-N8 0°; C7-N8-Si9-C10 -180°", "energy_above_the_lowest_ev": 0.126}